## Computed reaction enthalpies from bond strengths (isolated molecules, 298.15 K, bond dissociation enthalpies in kcal/mol, ±0.5 kcal/mol)

FCc1cc(F)no1 + CCl → C + Fc1cc(C(F)Cl)on1
Broken: H-C in FCc1cc(F)no1 88.4, C-Cl in CCl 83.6
Formed: H-C in C 104.7, C-Cl in Fc1cc(C(F)Cl)on1 70.7
ΔH = 172.0 - 175.4 = -3.4 kcal/mol

Fc1cc(Br)on1 + Cl → Clc1cc(Br)on1 + F
Broken: C-F in Fc1cc(Br)on1 126.9, Cl-H in Cl 103.0
Formed: C-Cl in Clc1cc(Br)on1 97.4, F-H in F 136.3
ΔH = 229.9 - 233.7 = -3.8 kcal/mol